**Conformers (calculated, isolated molecules, atoms numbered as in the SMILES, hydrogens last, from a machine-learned potential, ±0.4 kJ/mol)**

COC(=O)[C@H]1C[C@H](OC)C[C@]2(O)CCCC[C@@H]12:

conformer: shape | energy above the lowest (kJ/mol)
1: C1-O2-C3-O4 -1°; O2-C3-C5-C6 121°; C6-C7-O8-C9 67°; C10-C11-O12-H30 101°; hydrogen bond O12-H···O4 1.91 Å | 0.0
2: C1-O2-C3-O4 -1°; O2-C3-C5-C6 123°; C6-C7-O8-C9 160°; C10-C11-O12-H30 99°; hydrogen bond O12-H···O4 1.91 Å | 0.3
3: C1-O2-C3-O4 0°; O2-C3-C5-C6 118°; C6-C7-O8-C9 160°; C10-C11-O12-H30 101°; hydrogen bond O12-H···O4 1.89 Å | 5.2
4: C1-O2-C3-O4 0°; O2-C3-C5-C6 101°; C6-C7-O8-C9 166°; C10-C11-O12-H30 79°; hydrogen bond O12-H···O4 1.83 Å | 6.4

COC(=O)[C@H]1C[C@H](OC)C[C@@]2(O)CCCC[C@@H]12:

1: C1-O2-C3-O4 -1°; O2-C3-C5-C6 176°; C6-C7-O8-C9 68°; C10-C11-O12-H30 -32°; C3 on C5 equatorial; O8 on C7 axial; O12 on C11 axial; C13 on C11 equatorial; C16 on C17 axial; C10 on C11 axial; O12 on C11 equatorial; C5 on C17 equatorial; hydrogen bond O12-H···O8 1.90 Å | 0.0
2: C1-O2-C3-O4 -1°; O2-C3-C5-C6 173°; C6-C7-O8-C9 160°; C10-C11-O12-H30 -41°; C3 on C5 equatorial; O8 on C7 axial; O12 on C11 axial; C13 on C11 equatorial; C16 on C17 axial; C10 on C11 axial; O12 on C11 equatorial; C5 on C17 equatorial; hydrogen bond O12-H···O8 1.92 Å | 0.4
3: C1-O2-C3-O4 1°; O2-C3-C5-C6 -10°; C6-C7-O8-C9 66°; C10-C11-O12-H30 -32°; C3 on C5 equatorial; O8 on C7 axial; O12 on C11 axial; C13 on C11 equatorial; C16 on C17 axial; C10 on C11 axial; O12 on C11 equatorial; C5 on C17 equatorial; hydrogen bond O12-H···O8 1.90 Å | 5.7

COC(=O)[C@H]1C[C@@H](OC)C[C@]2(O)CCCC[C@H]12:

1: C1-O2-C3-O4 1°; O2-C3-C5-C6 -56°; C6-C7-O8-C9 -160°; C10-C11-O12-H30 66° | 0.0
2: C1-O2-C3-O4 1°; O2-C3-C5-C6 67°; C6-C7-O8-C9 -64°; C10-C11-O12-H30 -7°; hydrogen bond O12-H···O8 2.04 Å | 0.5
3: C1-O2-C3-O4 1°; O2-C3-C5-C6 -42°; C6-C7-O8-C9 -64°; C10-C11-O12-H30 -4°; hydrogen bond O12-H···O8 2.01 Å | 2.5
4: C1-O2-C3-O4 -1°; O2-C3-C5-C6 128°; C6-C7-O8-C9 -160°; C10-C11-O12-H30 60°; hydrogen bond O12-H···O8 2.08 Å | 3.3
5: C1-O2-C3-O4 -1°; O2-C3-C5-C6 170°; C6-C7-O8-C9 -158°; C10-C11-O12-H30 3°; hydrogen bond O12-H···O8 2.01 Å | 4.1

COC(=O)[C@H]1C[C@@H](OC)C[C@]2(O)CCCC[C@@H]12:

1: C1-O2-C3-O4 -1°; O2-C3-C5-C6 124°; C6-C7-O8-C9 -174°; C10-C11-O12-H30 90°; hydrogen bond O12-H···O4 1.90 Å | 0.0
2: C1-O2-C3-O4 -1°; O2-C3-C5-C6 124°; C6-C7-O8-C9 52°; C10-C11-O12-H30 96°; hydrogen bond O12-H···O4 1.91 Å | 7.4
3: C1-O2-C3-O4 -3°; O2-C3-C5-C6 156°; C6-C7-O8-C9 -63°; C10-C11-O12-H30 0°; hydrogen bond O12-H···O8 1.98 Å | 9.7
4: C1-O2-C3-O4 2°; O2-C3-C5-C6 -38°; C6-C7-O8-C9 -64°; C10-C11-O12-H30 -1°; hydrogen bond O12-H···O8 2.00 Å | 12.9

COC(=O)[C@H]1C[C@H](Oc2cc(O)no2)[C@H](SC)N1CN:

1: C1-O2-C3-O4 2°; O2-C3-C5-C6 -76°; C6-C7-O8-C9 168°; C7-O8-C9-C10 -173°; C10-C11-O12-H29 179° | 0.0
2: C1-O2-C3-O4 -1°; O2-C3-C5-C6 -77°; C6-C7-O8-C9 178°; C7-O8-C9-C10 -7°; C10-C11-O12-H29 -180° | 3.9
3: C1-O2-C3-O4 -1°; O2-C3-C5-C6 100°; C6-C7-O8-C9 173°; C7-O8-C9-C10 177°; C10-C11-O12-H29 -180° | 3.9
4: C1-O2-C3-O4 1°; O2-C3-C5-C6 67°; C6-C7-O8-C9 169°; C7-O8-C9-C10 -2°; C10-C11-O12-H29 180° | 6.2
5: C1-O2-C3-O4 -1°; O2-C3-C5-C6 -80°; C6-C7-O8-C9 72°; C7-O8-C9-C10 -176°; C10-C11-O12-H29 180° | 7.2

COC(=O)[C@H]1C[C@@H](Oc2cc(O)no2)[C@H](SC)N1CN:

1: C1-O2-C3-O4 2°; O2-C3-C5-C6 72°; C6-C7-O8-C9 -173°; C7-O8-C9-C10 -1°; C10-C11-O12-H29 -179° | 0.0
2: C1-O2-C3-O4 -1°; O2-C3-C5-C6 148°; C6-C7-O8-C9 -174°; C7-O8-C9-C10 -173°; C10-C11-O12-H29 -180° | 6.6
3: C1-O2-C3-O4 4°; O2-C3-C5-C6 -32°; C6-C7-O8-C9 -75°; C7-O8-C9-C10 1°; C10-C11-O12-H29 180° | 10.9
4: C1-O2-C3-O4 2°; O2-C3-C5-C6 92°; C6-C7-O8-C9 -80°; C7-O8-C9-C10 0°; C10-C11-O12-H29 -180°; hydrogen bond N20-H···O4 2.16 Å | 17.1
5: C1-O2-C3-O4 0°; O2-C3-C5-C6 65°; C6-C7-O8-C9 -178°; C7-O8-C9-C10 -165°; C10-C11-O12-H29 -1° | 17.7